Conformers of COCN(C)C(=O)C[N+](=O)[O-] (calculated, gas phase, atoms numbered as in the SMILES, hydrogens last, machine-learned potential, ±0.4 kJ/mol)

conformer: shape | ΔE (kJ/mol)
1: C1-O2-C3-N4 -69°; O2-C3-N4-C5 -63°; C3-N4-C6-O7 3°; N4-C6-C8-N9 96°; C6-C8-N9-O10 151° | 0.00
2: C1-O2-C3-N4 65°; O2-C3-N4-C5 -114°; C3-N4-C6-O7 172°; N4-C6-C8-N9 98°; C6-C8-N9-O10 144° | 0.09
3: C1-O2-C3-N4 71°; O2-C3-N4-C5 62°; C3-N4-C6-O7 -7°; N4-C6-C8-N9 -177°; C6-C8-N9-O10 87° | 2.27
4: C1-O2-C3-N4 -67°; O2-C3-N4-C5 115°; C3-N4-C6-O7 -176°; N4-C6-C8-N9 86°; C6-C8-N9-O10 -172° | 2.34
5: C1-O2-C3-N4 71°; O2-C3-N4-C5 69°; C3-N4-C6-O7 -170°; N4-C6-C8-N9 -88°; C6-C8-N9-O10 29° | 3.26